Computed positions (Å) and forces (eV/Å, ±0.009), distorted molecules. Atoms in the order of the SMILES, hydrogens last

CC(=O)O[C@@H](CC(F)(F)F)C(C)=O:

Energy above the relaxed shape: 8.201 eV

C1: at (2.256, 1.530, 0.509); force (17.858, 2.499, 4.142)
C2: at (1.130, 1.440, -0.026); force (-15.541, -2.035, -2.811)
O3: at (0.279, 2.252, -0.390); force (2.304, -0.398, -0.169)
O4: at (0.669, 0.111, 0.172); force (-0.271, -0.658, 0.646)
C5: at (-0.647, -0.282, -0.126); force (-1.280, 0.946, -5.482)
C6: at (-0.605, -1.632, -1.033); force (1.792, -3.225, 5.280)
C7: at (-0.080, -1.536, -2.472); force (4.297, 0.295, 7.053)
F8: at (1.275, -0.885, -2.302); force (-2.811, -0.381, -1.127)
F9: at (0.272, -2.628, -3.069); force (-1.203, -0.346, -1.266)
F10: at (-0.952, -0.760, -2.919); force (-1.332, 1.996, -4.630)
C11: at (-1.689, -0.481, 0.950); force (-1.726, 2.380, 2.564)
C12: at (-1.619, 0.740, 2.221); force (15.157, 1.578, -10.987)
O13: at (-2.661, -1.241, 0.920); force (2.554, 1.292, -0.231)
H14: at (3.067, 0.890, -0.206); force (-2.069, 1.458, 1.638)
H15: at (2.764, 1.229, 1.593); force (-2.588, 0.301, -2.575)
H16: at (2.665, 2.618, 0.373); force (-0.761, -1.843, 0.240)
H17: at (-1.138, 0.711, -0.882); force (1.149, -2.843, 2.366)
H18: at (-1.588, -2.210, -0.882); force (1.238, 1.245, -0.914)
H19: at (0.129, -2.364, -0.225); force (-1.665, 1.913, -2.782)
H20: at (-0.554, 0.453, 2.677); force (-2.229, 0.299, -0.424)
H21: at (-1.274, 1.747, 1.757); force (-1.897, -1.486, 0.888)
H22: at (-2.267, 0.468, 2.733); force (-10.978, -2.989, 8.584)

O=CC/C=C/F:

Energy above the relaxed shape: 0.451 eV

O1: at (1.882, 1.269, -0.379); force (-0.126, -2.714, 2.187)
C2: at (1.740, 0.245, 0.348); force (1.643, 3.332, -2.479)
C3: at (0.500, -0.557, 0.264); force (-0.543, -0.765, 0.233)
C4: at (-0.577, 0.013, -0.635); force (1.145, -0.486, 0.628)
C5: at (-1.770, 0.308, -0.180); force (-1.311, -0.961, 3.289)
F6: at (-2.718, 0.772, -0.955); force (-0.878, 0.572, -0.989)
H7: at (2.605, -0.034, 1.037); force (-1.162, 0.014, -0.578)
H8: at (0.156, -0.553, 1.303); force (-0.307, -0.432, 0.003)
H9: at (0.753, -1.614, -0.010); force (-0.152, 0.777, 0.304)
H10: at (-0.382, 0.163, -1.673); force (0.243, 0.170, -0.442)
H11: at (-2.223, 0.107, 0.892); force (1.451, 0.492, -2.154)

NC[C@@H](C=O)/C=C\Cc1ccccc1:

Energy above the relaxed shape: 0.978 eV

N1: at (3.045, 1.358, -2.139); force (0.895, 0.371, -0.369)
C2: at (2.678, 1.461, -0.729); force (0.935, 0.235, -1.396)
C3: at (1.456, 0.648, -0.655); force (-2.497, 0.649, 7.340)
C4: at (0.216, 1.249, -1.189); force (0.202, -0.070, -1.508)
O5: at (0.266, 2.252, -1.862); force (-0.434, 0.593, 0.049)
C6: at (1.541, -0.792, -0.773); force (0.711, -1.231, -1.597)
C7: at (1.064, -1.796, -0.032); force (-0.087, 0.295, 0.201)
C8: at (0.323, -1.636, 1.274); force (-0.033, 0.026, -0.008)
C9: at (-1.054, -1.031, 1.120); force (-0.037, -0.008, 0.002)
C10: at (-1.439, 0.070, 1.881); force (-0.010, -0.028, -0.020)
C11: at (-2.696, 0.647, 1.719); force (0.015, 0.000, 0.020)
C12: at (-3.588, 0.123, 0.793); force (-0.024, -0.005, -0.014)
C13: at (-3.217, -0.984, 0.033); force (-0.045, 0.020, -0.013)
C14: at (-1.961, -1.554, 0.196); force (0.050, 0.011, 0.035)
H15: at (3.989, 1.691, -2.278); force (0.035, 0.019, -0.165)
H16: at (2.435, 1.955, -2.681); force (-0.031, 0.035, 0.008)
H17: at (2.526, 2.492, -0.395); force (-0.233, -0.128, 0.043)
H18: at (3.487, 1.035, -0.133); force (-0.189, -0.122, 0.024)
H19: at (1.150, 0.773, 0.617); force (0.443, -0.151, -2.840)
H20: at (-0.728, 0.689, -1.078); force (0.112, 0.063, 0.343)
H21: at (2.061, -1.006, -1.698); force (0.116, -0.656, -0.094)
H22: at (1.219, -2.807, -0.390); force (0.062, 0.078, -0.011)
H23: at (0.235, -2.612, 1.754); force (0.008, -0.004, -0.012)
H24: at (0.904, -1.009, 1.955); force (0.000, 0.015, -0.020)
H25: at (-0.746, 0.486, 2.602); force (0.010, 0.010, 0.001)
H26: at (-2.973, 1.505, 2.315); force (-0.003, 0.004, -0.005)
H27: at (-4.563, 0.571, 0.661); force (0.022, -0.009, -0.001)
H28: at (-3.906, -1.398, -0.690); force (0.009, 0.003, 0.009)
H29: at (-1.673, -2.402, -0.412); force (-0.003, -0.011, -0.006)